Reaction enthalpies from bond strengths, calculated (gas phase, 298.15 K, bond dissociation enthalpies in kcal/mol, ±0.5 kcal/mol)

CS(=O)CC=N + CCl (chloromethane) -> CN=CCS(C)=O + Cl (hydrogen chloride)
Broken: N-H in CS(=O)CC=N 90.2, C-Cl in CCl (chloromethane) 83.6
Formed: N-C in CN=CCS(C)=O 74.9, H-Cl in Cl (hydrogen chloride) 103.0
ΔH = 173.8 - 177.9 = -4.1 kcal/mol